## Calculated geometry of O=c1cc(-c2ccco2)[nH]c(=O)[nH]1, C8H6N2O3 (isolated molecules, Å, at the energy minimum)

Rotational constants (GHz): 1.685, 0.522, 0.399

19
C8H6N2O3
C -1.6408 2.2089 -0.1855
O 1.1473 -1.7162 -0.1777
H -0.5024 1.5830 1.5576
C -0.7352 1.3369 0.5359
H -2.5108 2.3914 -2.0409
O -1.6248 0.4422 -3.3102
C 2.0715 -1.8899 1.8453
H 1.0692 -0.0351 2.6272
C -1.3675 0.7193 -2.1613
O -2.1685 3.2061 0.2615
C 1.2420 -0.7297 1.8249
H 2.4126 -3.3151 0.1566
H -0.1207 -0.8507 -1.8262
N -1.8858 1.8109 -1.5034
N -0.5180 -0.0396 -1.3831
C 0.7046 -0.6693 0.5757
H 2.6583 -2.2591 2.6665
C 1.9768 -2.4462 0.6125
C -0.2078 0.2524 -0.0755